Calculated isomers of C12H16ClN3O3 (gas phase, 298.15 K, ±1.2 kJ/mol)

| isomer | ΔH relative to the lowest isomer listed (kJ/mol) |
| --- | --- |
| C[C@@]1(OC[C@H](Cl)CCO)CC[C@H](C#N)c2nnoc21 | 0 |
| C[C@@]1(OC[C@@H](Cl)CCO)CC[C@H](C#N)c2nnoc21 | 1 |
| C[C@@]1(OC[C@@H](Cl)CCO)CC[C@@H](C#N)c2nnoc21 | 6 |
| C[C@@]1(OC[C@H](Cl)CCO)CC[C@@H](C#N)c2nnoc21 | 15 |